# Calculated tautomers (gas phase, 298.15 K, ±1.7 kJ/mol)

| tautomer A | tautomer B | ΔH (A to B) (kJ/mol) | ΔG (A to B) (kJ/mol) | B at equilibrium (%) |
| --- | --- | --- | --- | --- |
| C#CC1C=C(O)OC1=O | C#CC1CC(=O)OC1=O | -89 | -88 | >99 |
| C#CC1=C(O)OC(=O)C1 | C#CC1CC(=O)OC1=O | -53 | -54 | >99 |